# Geometry, calculated (isolated molecules, Å, at the energy minimum)

22
C5H11BrN2O2S
H -1.7743 0.9348 -0.7552
H -2.6755 0.3084 1.5143
H 1.1705 -0.5673 2.8022
N -0.8276 -0.1648 2.3584
H -0.3449 -1.0945 -2.6022
C -1.2304 0.2726 -0.0866
H 0.9479 -1.3172 0.4655
H 0.7824 1.0935 2.3240
H -1.4648 -0.7676 -0.3428
C 1.0396 -0.2445 0.6736
C -1.6268 0.5473 1.3540
C 0.6030 0.0395 2.1007
Br -1.2237 -2.0319 2.2708
H 1.3185 -1.4728 -2.0442
O 2.1454 1.1474 -1.6177
O -0.1614 1.6716 -2.3910
S 0.7674 0.8020 -1.7461
N 0.2009 0.5418 -0.2321
H 1.0628 -0.6032 -3.5783
H 2.0740 0.0579 0.5334
C 0.6888 -0.7600 -2.5700
H -1.4719 1.6069 1.5693

Structure: CS(=O)(=O)N1CCN(Br)CC1

21
C7H11NO2
H -3.3553 0.3536 2.7961
C -0.7863 0.2538 -0.8389
H 2.0028 -2.1330 -1.1849
C -0.9717 0.3026 0.5019
H 2.6688 -1.7187 0.3998
C 2.5783 0.8277 -0.1925
H -0.1132 0.3541 1.1533
N -2.4351 0.3400 2.3983
H 0.6948 1.2861 -1.9205
H -1.6328 0.3979 2.9934
H 2.4759 1.8689 -0.4667
C 1.7119 -0.0897 -0.6257
H 0.4951 -0.3978 -2.3622
C 0.5564 0.2838 -1.5104
H -2.6203 0.2160 -1.1596
H 0.9227 -1.9157 0.1801
C -2.3187 0.2992 1.0496
H 3.4123 0.5571 0.4405
C 1.8386 -1.5437 -0.2809
O -3.3317 0.2562 0.3361
O -1.7924 0.2019 -1.7071

Structure: C=C(C)C/C(O)=C/C(N)=O